**Calculated reaction enthalpies from bond strengths (isolated molecules, 298.15 K, bond dissociation enthalpies in kcal/mol, ±0.6 kcal/mol)**

[N-]=[N+]=NC=Cc1ccc(N)cc1 + hydrogen fluoride (F) -> NF + [N-]=[N+]=NC=Cc1ccccc1
Broken: N-C in [N-]=[N+]=NC=Cc1ccc(N)cc1 104.7, F-H in hydrogen fluoride (F) 136.3
Formed: N-F in NF 69.7, C-H in [N-]=[N+]=NC=Cc1ccccc1 113.1
ΔH = 241.0 - 182.8 = 58.2 kcal/mol